**Isomers (computed, isolated molecules, 298.15 K)**

**C13H22NP (±1 kJ/mol)**

isomer                                  relative enthalpy (kJ/mol)
C#C[C@@]1(P(C)C)C[C@H]2CCC[C@H]2CCN1    6
C#C[C@@]1(P(C)C)C[C@@H]2CCC[C@H]2CCN1   3
C#C[C@@]1(P(C)C)C[C@@H]2CCC[C@@H]2CCN1  2
C#C[C@@]1(P(C)C)C[C@H]2CCC[C@@H]2CCN1   0

**C13H9F3N4O3 (±4 kJ/mol)**

isomer                                            relative enthalpy (kJ/mol)
C#Cn1cnc(C(=O)Oc2ncc(C(F)(F)F)c(C)c2OC)n1         269
NC(=O)C(F)(F)c1nn(C(=O)[C@@H]2COc3ccccc32)nc1F    102
C[C@@H](c1cc(F)c(C(=O)O)cn1)c1nc(C#N)oc1C(N)(F)F  0

**C14H13NO2 (±1.1 kJ/mol)**

isomer                           relative enthalpy (kJ/mol)
C=C/C=C(/CC#N)C(=O)c1ccc(OC)cc1  2
C=C/C=C(\CC#N)C(=O)c1ccc(OC)cc1  0